## Vibrations (calculated, isolated molecules, harmonic)

### CC(C)[C@@H](O)/C=C\[S@](C)=O, C7H14O2S

Vibrational wavenumbers, cm⁻¹: 24, 77, 115, 162, 188, 207, 220, 241, 248, 274, 319, 326, 349, 404, 442, 528, 609, 645, 680, 700, 771, 805, 845, 922, 938, 962, 977, 980, 988, 1013, 1049, 1085, 1131, 1174, 1209, 1239, 1288, 1322, 1334, 1368, 1382, 1387, 1406, 1421, 1456, 1470, 1480, 1492, 1502, 1508, 1522, 1653, 2970, 3021, 3035, 3038, 3043, 3106, 3110, 3124, 3128, 3129, 3152, 3162, 3166, 3521
Zero-point energy: 128.0 kcal/mol
Entropy at 298.15 K (vibrations below 60 cm^-1 counted as 60): 445.7 J/(mol K)
Rotational constants (GHz): 2.274, 0.629, 0.605

### CC(C)[C@@H](O)/C=C\[Si](C)(C)C, C9H20OSi

Vibrational wavenumbers, cm⁻¹: 33, 51, 67, 99, 118, 147, 158, 167, 174, 201, 211, 218, 227, 241, 246, 299, 316, 341, 356, 437, 464, 494, 566, 610, 678, 692, 701, 706, 744, 780, 783, 863, 864, 869, 879, 935, 944, 975, 1022, 1041, 1075, 1126, 1155, 1203, 1240, 1275, 1288, 1290, 1296, 1325, 1342, 1356, 1396, 1404, 1419, 1429, 1458, 1459, 1462, 1470, 1471, 1478, 1496, 1497, 1510, 1520, 1650, 3000, 3024, 3026, 3026, 3028, 3030, 3034, 3097, 3098, 3105, 3106, 3108, 3109, 3110, 3112, 3118, 3119, 3122, 3140, 3830
Zero-point energy: 170.3 kcal/mol
Entropy at 298.15 K (vibrations below 60 cm^-1 counted as 60): 527.4 J/(mol K)
Rotational constants (GHz): 1.495, 0.514, 0.478